# Computed electron affinities of radicals (gas phase, 298.15 K, machine-learned potential, ±2 kJ/mol)

| radical | anion | electron affinity (kJ/mol) |
| --- | --- | --- |
| COc1ccnc([NH])n1 | COc1ccnc([NH-])n1 | 237 |